Bond lengths and angles of O=C(O)CC(=O)c1ccc(F)cc1 (calculated, isolated molecules, atoms numbered as in the SMILES, hydrogens last):

bond: length (Å)
O1=C2: 1.200
C2-O3: 1.329
C2-C4: 1.527
C4-C5: 1.512
C5=O6: 1.223
C5-C7: 1.483
C7:C8: 1.396
C8:C9: 1.388
C9:C10: 1.383
C10-F11: 1.336
C10:C12: 1.386
C12:C13: 1.384
C13:C7: 1.398
O3-H14: 0.979
C4-H15: 1.091
C4-H16: 1.091
C8-H17: 1.080
C9-H18: 1.079
C12-H19: 1.079
C13-H20: 1.080

angle: value (degrees)
O1-C2-O3: 122.5
O1-C2-C4: 119.5
O3-C2-C4: 118.0
C2-C4-C5: 119.5
C4-C5-O6: 121.7
C4-C5-C7: 118.2
O6-C5-C7: 120.1
C5-C7-C8: 122.3
C5-C7-C13: 118.2
C8-C7-C13: 119.5
C7-C8-C9: 120.5
C8-C9-C10: 118.4
C9-C10-F11: 118.7
C9-C10-C12: 122.7